Computed electron affinities of radicals (gas phase, 298.15 K, from a machine-learned potential, ±0.7 kcal/mol)

radical	anion	electron affinity (kcal/mol)
[CH2]C(=O)NC1(C(F)(F)F)CCSC1C(=O)OCNO	[CH2-]C(=O)NC1(C(F)(F)F)CCSC1C(=O)OCNO	54.3
CC(=O)[N]C1(C(F)(F)F)CCSC1C(=O)OCNO	CC(=O)[N-]C1(C(F)(F)F)CCSC1C(=O)OCNO	91.7
CC(=O)NC1(C(F)(F)F)CCS[C]1C(=O)OCNO	CC(=O)NC1(C(F)(F)F)CCS[C-]1C(=O)OCNO	54.9
[CH2]C(=O)NC1(C(N)=O)CCC(C(=O)Nc2nc(C(F)F)n[nH]2)C1	[CH2-]C(=O)NC1(C(N)=O)CCC(C(=O)Nc2nc(C(F)F)n[nH]2)C1	62.4
CC(=O)NC1(C([NH])=O)CCC(C(=O)Nc2nc(C(F)F)n[nH]2)C1	CC(=O)NC1(C([NH-])=O)CCC(C(=O)Nc2nc(C(F)F)n[nH]2)C1	98.2
CC(=O)NC1(C(N)=O)CC[C](C(=O)Nc2nc(C(F)F)n[nH]2)C1	CC(=O)NC1(C(N)=O)CC[C-](C(=O)Nc2nc(C(F)F)n[nH]2)C1	64.3
CC(=O)NC1(C(N)=O)CCC(C(=O)[N]c2nc(C(F)F)n[nH]2)C1	CC(=O)NC1(C(N)=O)CCC(C(=O)[N-]c2nc(C(F)F)n[nH]2)C1	101.7
[CH2]C(=O)NC1(C(N)=O)CCCCC1	[CH2-]C(=O)NC1(C(N)=O)CCCCC1	47.9
CC(=O)[N]C1(C(N)=O)CCCCC1	CC(=O)[N-]C1(C(N)=O)CCCCC1	73.9
CC(=O)NC1(C([NH])=O)CCCCC1	CC(=O)NC1(C([NH-])=O)CCCCC1	75.0
[CH2]C(=O)NC1(C(N)=O)CCCCC1S(C)(=O)=O	[CH2-]C(=O)NC1(C(N)=O)CCCCC1S(C)(=O)=O	53.5
CC(=O)[N]C1(C(N)=O)CCCCC1S(C)(=O)=O	CC(=O)[N-]C1(C(N)=O)CCCCC1S(C)(=O)=O	82.6
CC(=O)NC1(C([NH])=O)CCCCC1S(C)(=O)=O	CC(=O)NC1(C([NH-])=O)CCCCC1S(C)(=O)=O	81.8
CC(=O)NC1(C(N)=O)CCCC[C]1S(C)(=O)=O	CC(=O)NC1(C(N)=O)CCCC[C-]1S(C)(=O)=O	50.1
[CH2]S(=O)(=O)C1CCCCC1(NC(C)=O)C(N)=O	[CH2-]S(=O)(=O)C1CCCCC1(NC(C)=O)C(N)=O	61.7
[CH2]C(=O)NC1(C)CCC1	[CH2-]C(=O)NC1(C)CCC1	36.5
CC(=O)[N]C1(C)CCC1	CC(=O)[N-]C1(C)CCC1	62.3
[CH2]C(=O)NC1(CCCc2nncs2)Cc2nn[nH]c2C1	[CH2-]C(=O)NC1(CCCc2nncs2)Cc2nn[nH]c2C1	49.0
CC(=O)[N]C1(CCCc2nncs2)Cc2nn[nH]c2C1	CC(=O)[N-]C1(CCCc2nncs2)Cc2nn[nH]c2C1	77.6
CC(=O)NC1(CCCc2nncs2)CC2=C(C1)N=N[N]2	CC(=O)NC1(CCCc2nncs2)Cc2nn[n-]c2C1	76.8
[CH2]C(=O)NC1(CCc2ccccc2)CCCCC1	[CH2-]C(=O)NC1(CCc2ccccc2)CCCCC1	41.5
CC(=O)[N]C1(CCc2ccccc2)CCCCC1	CC(=O)[N-]C1(CCc2ccccc2)CCCCC1	67.9
[CH2]C(=O)NC1(Cl)Cc2c(C=NO)n[nH]c2CC1F	[CH2-]C(=O)NC1(Cl)Cc2c(C=NO)n[nH]c2CC1F	55.0
CC(=O)[N]C1(Cl)Cc2c(C=NO)n[nH]c2CC1F	CC(=O)[N-]C1(Cl)Cc2c(C=NO)n[nH]c2CC1F	81.7
CC(=O)NC1(Cl)Cc2c(C=N[O])n[nH]c2CC1F	CC(=O)NC1(Cl)Cc2c(C=N[O-])n[nH]c2CC1F	48.6
CC(=O)NC1(Cl)CC2=C(CC1F)[N]N=C2C=NO	CC(=O)NC1(Cl)Cc2c(C=NO)n[n-]c2CC1F	82.0